## Tautomeric equilibria (calculated, isolated molecules, 298.15 K, machine-learned potential, ±1.7 kJ/mol)

tautomer A                 tautomer B                 ΔH (A to B) (kJ/mol)  ΔG (A to B) (kJ/mol)  B at equilibrium (%)
N#CCC=C(O)C=[N+]=[N-]      N#CCCC(=O)C=[N+]=[N-]      -68.3                 -68.6                 >99
[N-]=[N+]=CC(O)=CC(F)(F)F  [N-]=[N+]=CC(=O)CC(F)(F)F  -56.5                 -57.3                 >99
[N-]=[N+]=CC(O)=CC1CCC1    [N-]=[N+]=CC(=O)CC1CCC1    -62.5                 -60.4                 >99
[N-]=[N+]=CC(O)=CC=O       [N-]=[N+]=CC(=O)CC=O       7.2                   0.8                   42
[N-]=[N+]=CC(=O)C=CO       [N-]=[N+]=CC(=O)CC=O       19.6                  13.9                  <1